## Computed tautomeric equilibria (isolated molecules, 298.15 K, ±1.5 kJ/mol)

tautomer A: tautomer B; ΔH (A to B) (kJ/mol); ΔG (A to B) (kJ/mol)
- C#CC=C(S)C(C)=O: C#CCC(=S)C(C)=O; 35.9; 33.4
- C#CC=C(S)C(=C)O: C#CCC(=S)C(C)=O; -14.1; -17.4
- C#CCC(=S)C(=C)O: C#CCC(=S)C(C)=O; -18.8; -23.8
- C#CCC(S)=CC(F)F: C#CCC(=S)CC(F)F; -5.0; -4.6
- C#CC=C(S)CC(F)F: C#CCC(=S)CC(F)F; 22.1; 22.0
- C#CCC(S)=CCOC: C#CCC(=S)CCOC; -4.6; -3.8
- C#CC=C(S)CCOC: C#CCC(=S)CCOC; 17.9; 18.4
- C#CC=C(S)CS: C#CCC(=S)CS; 15.7; 16.0
- C#CCC(S)C=S: C#CCC(=S)CS; -10.6; -10.8
- C#CCC(S)=CS: C#CCC(=S)CS; 5.5; 5.5
- C#CCC(S)=CS(C)=O: C#CCC(=S)CS(C)=O; -4.4; -4.0
- C#CC=C(S)CS(C)=O: C#CCC(=S)CS(C)=O; 17.7; 17.4
- C#CC=C(C)S: C#CCC(C)=S; 21.8; 20.8
- C#CCC(=C)S: C#CCC(C)=S; -10.3; -10.5